## Reaction energies (calculated, isolated molecules, 298.15 K, machine-learned potential, ±3 kJ/mol)

| reaction | type | heat of reaction (kJ/mol) |
| --- | --- | --- |
| O=CCCc1cccc(O)c1 + hydrogen peroxide (OO) = O=C(O)CCc1cccc(O)c1 + water (O) | oxidation of the C(=O)-H group with hydrogen peroxide | -371.8 |
| O=CCCc1cccc(O)c1 + nitric acid (O[N+](=O)[O-]) = O=CCCc1cc(O)cc([N+](=O)[O-])c1 + water (O) | nitration of the aromatic ring with nitric acid | -128.4 |